## Bonds broken and formed, computed (isolated molecules, 298.15 K, bond dissociation enthalpies in kcal/mol, ±0.6 kcal/mol)

NC(=O)CC(=O)CCc1ccccc1 + hydrogen bromide (Br) → NC(=O)CC(=O)CBr + toluene (Cc1ccccc1)
Broken: C-C in NC(=O)CC(=O)CCc1ccccc1 72.8, Br-H in hydrogen bromide (Br) 87.2
Formed: C-Br in NC(=O)CC(=O)CBr 61.7, C-H in toluene (Cc1ccccc1) 89.5
ΔH = 160.0 - 151.2 = 8.8 kcal/mol

NC(=O)CC(=O)CS + chloromethane (CCl) → acetamide (CC(N)=O) + O=C(CS)CCl
Broken: C-C in NC(=O)CC(=O)CS 81.9, C-Cl in chloromethane (CCl) 83.6
Formed: C-C in acetamide (CC(N)=O) 87.7, C-Cl in O=C(CS)CCl 75.8
ΔH = 165.5 - 163.5 = 2.0 kcal/mol